# Bond dissociation enthalpies, computed (gas phase, 298.15 K, from a machine-learned potential, ±2 kJ/mol)

## C=CC(OC(=O)CC)c1ccc(Cl)cc1

| bond | radicals formed | bond dissociation enthalpy (kJ/mol) |
| --- | --- | --- |
| C-O | C=C[CH]c1ccc(Cl)cc1 + CCC([O])=O | 282.1 |
| C-H | C=C[C](OC(=O)CC)c1ccc(Cl)cc1 + hydrogen atom ([H]) | 345.2 |
| C-C | [CH2]C(=O)OC(C=C)c1ccc(Cl)cc1 + methyl radical ([CH3]) | 363.2 |
| C-C | vinyl radical ([CH]=C) + CCC(=O)O[CH]c1ccc(Cl)cc1 | 364.4 |
| C-C | C=C[CH]OC(=O)CC + Clc1cc[c]cc1 | 365.6 |
| C-C | C=CC(O[C]=O)c1ccc(Cl)cc1 + ethyl radical ([CH2]C) | 391.6 |
| C-H | C=CC(OC(=O)[CH]C)c1ccc(Cl)cc1 + hydrogen atom ([H]) | 392.5 |
| C-Cl | C=CC(OC(=O)CC)c1cc[c]cc1 + chlorine atom ([Cl]) | 406.3 |
| C-O | C=CC([O])c1ccc(Cl)cc1 + CC[C]=O | 423.0 |
| C-H | [CH2]CC(=O)OC(C=C)c1ccc(Cl)cc1 + hydrogen atom ([H]) | 426.3 |
| C-H | C=[C]C(OC(=O)CC)c1ccc(Cl)cc1 + hydrogen atom ([H]) | 458.8 |
| C-H | [CH]=CC(OC(=O)CC)c1ccc(Cl)cc1 + hydrogen atom ([H]) | 468.7 |
| C-H | C=CC(OC(=O)CC)c1[c]cc(Cl)cc1 + hydrogen atom ([H]) | 476.1 |
| C-H | C=CC(OC(=O)CC)c1c[c]c(Cl)cc1 + hydrogen atom ([H]) | 478.7 |

## C=CC(OC(=O)CC1CC1)C(F)F

| bond | radicals formed | bond dissociation enthalpy (kJ/mol) |
| --- | --- | --- |
| C-O | C=C[CH]C(F)F + [O]C(=O)CC1CC1 | 309.8 |
| C-C | C=C[CH]OC(=O)CC1CC1 + F[CH]F | 321.3 |
| C-H | C=C[C](OC(=O)CC1CC1)C(F)F + hydrogen atom ([H]) | 360.8 |
| C-H | C=CC(OC(=O)[CH]C1CC1)C(F)F + hydrogen atom ([H]) | 375.9 |
| C-C | C=CC(O[C]=O)C(F)F + [CH2]C1CC1 | 380.7 |
| C-C | [CH2]C(=O)OC(C=C)C(F)F + [CH]1CC1 | 395.9 |
| C-C | vinyl radical ([CH]=C) + O=C(CC1CC1)O[CH]C(F)F | 417.4 |
| C-O | C=CC([O])C(F)F + O=[C]CC1CC1 | 422.2 |
| C-H | C=CC(OC(=O)CC1CC1)[C](F)F + hydrogen atom ([H]) | 428.7 |
| C-H | C=CC(OC(=O)C[C]1CC1)C(F)F + hydrogen atom ([H]) | 447.1 |
| C-H | C=CC(OC(=O)CC1[CH]C1)C(F)F + hydrogen atom ([H]) | 455.4 |
| C-H | C=[C]C(OC(=O)CC1CC1)C(F)F + hydrogen atom ([H]) | 464.9 |
| C-H | [CH]=CC(OC(=O)CC1CC1)C(F)F + hydrogen atom ([H]) | 467.6 |
| C-F | C=CC([CH]F)OC(=O)CC1CC1 + fluorine atom ([F]) | 501.6 |

## C=CC(OC(=O)CC1CC1)C(N)=O

| bond | radicals formed | bond dissociation enthalpy (kJ/mol) |
| --- | --- | --- |
| C-C | C=C[CH]OC(=O)CC1CC1 + N[C]=O | 291.6 |
| C-O | C=C[CH]C(N)=O + [O]C(=O)CC1CC1 | 292.6 |
| C-H | C=C[C](OC(=O)CC1CC1)C(N)=O + hydrogen atom ([H]) | 343.6 |
| C-C | C=CC(O[C]=O)C(N)=O + [CH2]C1CC1 | 376.3 |
| C-H | C=CC(OC(=O)[CH]C1CC1)C(N)=O + hydrogen atom ([H]) | 378.1 |
| C-C | vinyl radical ([CH]=C) + NC(=O)[CH]OC(=O)CC1CC1 | 390.3 |
| C-C | [CH2]C(=O)OC(C=C)C(N)=O + [CH]1CC1 | 396.5 |
| C-O | C=CC([O])C(N)=O + O=[C]CC1CC1 | 406.5 |
| C-N | C=CC([C]=O)OC(=O)CC1CC1 + amino radical ([NH2]) | 416.2 |
| C-H | C=CC(OC(=O)C[C]1CC1)C(N)=O + hydrogen atom ([H]) | 447.7 |
| C-H | C=CC(OC(=O)CC1[CH]C1)C(N)=O + hydrogen atom ([H]) | 455.5 |
| C-H | C=[C]C(OC(=O)CC1CC1)C(N)=O + hydrogen atom ([H]) | 462.3 |
| C-H | [CH]=CC(OC(=O)CC1CC1)C(N)=O + hydrogen atom ([H]) | 466.0 |
| N-H | C=CC(OC(=O)CC1CC1)C([NH])=O + hydrogen atom ([H]) | 472.6 |